Relaxed molecules: computed positions (Å); atoms in the order of the SMILES, hydrogens last

25
C9H14O2
C 2.14 -2.50 0.13
C 1.19 -2.00 0.92
C 0.27 -0.88 0.55
O 0.55 -0.44 -0.76
C -0.24 0.56 -1.22
C -1.23 1.18 -0.58
C -2.02 2.28 -1.21
C -1.73 3.71 -0.85
C -1.40 3.19 -2.23
O 0.89 -2.40 2.18
C 1.67 -3.45 2.70
H 2.27 -2.08 -0.85
H 2.79 -3.31 0.44
H -0.77 -1.24 0.62
H 0.39 -0.07 1.27
H 0.04 0.82 -2.23
H -1.51 0.90 0.42
H -3.07 2.05 -1.36
H -0.89 3.89 -0.19
H -2.56 4.39 -0.75
H -2.02 3.52 -3.05
H -0.36 3.06 -2.47
H 1.31 -3.64 3.71
H 1.57 -4.36 2.10
H 2.73 -3.17 2.74

Bonds of each atom but hydrogen, with their lengths:
C1: C2 1.33, H12 1.07, H13 1.08
C2: C1 1.33, C3 1.50, O10 1.36
C3: C2 1.50, O4 1.41, H14 1.10, H15 1.09
O4: C3 1.41, C5 1.35
C5: O4 1.35, C6 1.33, H16 1.08
C6: C5 1.33, C7 1.49, H17 1.08
C7: C6 1.49, C8 1.50, C9 1.50, H18 1.09
C8: C7 1.50, C9 1.51, H19 1.08, H20 1.08
C9: C7 1.50, C8 1.51, H21 1.08, H22 1.08
O10: C2 1.36, C11 1.41
C11: O10 1.41, H23 1.09, H24 1.09, H25 1.10

Double bonds: C1=C2, C5=C6

SMILES: C=C(CO/C=C/C1CC1)OC


23
C6H14FOP
C -1.09 -0.69 2.21
P -1.53 -0.56 0.43
C -1.41 -2.34 0.01
C 0.10 0.03 -0.26
C 0.00 0.04 -1.79
O 1.26 0.06 -2.44
C 0.44 1.39 0.35
C 1.75 2.02 -0.07
F 1.66 2.55 -1.37
H -0.11 -1.16 2.35
H -1.09 0.28 2.69
H -1.85 -1.30 2.70
H -0.44 -2.76 0.29
H -1.57 -2.50 -1.05
H -2.19 -2.88 0.55
H 0.87 -0.69 0.01
H -0.61 0.89 -2.11
H -0.49 -0.87 -2.13
H 1.58 0.96 -2.42
H -0.36 2.11 0.15
H 0.50 1.29 1.43
H 2.01 2.85 0.58
H 2.56 1.29 -0.09

Bonds of each atom but hydrogen, with their lengths:
C1: P2 1.84, H10 1.10, H11 1.08, H12 1.09
P2: C1 1.84, C3 1.83, C4 1.87
C3: P2 1.83, H13 1.09, H14 1.08, H15 1.09
C4: P2 1.87, C5 1.53, C7 1.53, H16 1.09
C5: C4 1.53, O6 1.42, H17 1.09, H18 1.09
O6: C5 1.42, H19 0.96
C7: C4 1.53, C8 1.51, H20 1.09, H21 1.09
C8: C7 1.51, F9 1.41, H22 1.09, H23 1.09
F9: C8 1.41

SMILES: CP(C)[C@@H](CO)CCF


21
C8H9NO3
C 2.48 1.24 0.06
C 2.20 0.80 1.29
O 1.18 -0.02 1.67
C 0.32 -0.43 0.64
C -0.59 -1.46 1.23
C -1.02 -2.56 0.59
C -0.60 -2.88 -0.75
N -0.27 -3.15 -1.82
C -0.54 0.74 0.15
O -0.92 1.64 0.84
O -0.86 0.56 -1.14
C -1.75 1.56 -1.67
H 3.33 1.89 -0.06
H 1.91 0.98 -0.82
H 2.79 1.08 2.15
H 0.87 -0.84 -0.21
H -0.94 -1.26 2.23
H -1.70 -3.25 1.06
H -2.67 1.58 -1.10
H -1.93 1.26 -2.70
H -1.27 2.53 -1.63

Bonds of each atom but hydrogen, with their lengths:
C1: C2 1.34, H13 1.08, H14 1.08
C2: C1 1.34, O3 1.36, H15 1.08
O3: C2 1.36, C4 1.40
C4: O3 1.40, C5 1.50, C9 1.53, H16 1.09
C5: C4 1.50, C6 1.34, H17 1.08
C6: C5 1.34, C7 1.44, H18 1.08
C7: C6 1.44, N8 1.15
N8: C7 1.15
C9: C4 1.53, O10 1.20, O11 1.34
O10: C9 1.20
O11: C9 1.34, C12 1.44
C12: O11 1.44, H19 1.08, H20 1.09, H21 1.08

Double bonds: C1=C2, C5=C6, C9=O10
Triple bond: C7#N8

SMILES: C=CO[C@@H](/C=C\C#N)C(=O)OC


25
C10H12N2O
C 3.79 3.20 2.38
O 2.58 2.73 1.84
C 2.79 1.67 0.93
C 1.48 1.26 0.37
C 1.06 -0.01 0.30
C -0.23 -0.36 -0.28
N -0.60 -1.58 -0.36
C -1.88 -1.83 -0.90
C -2.03 -2.83 -1.86
C -3.30 -3.07 -2.37
N -4.40 -2.43 -1.98
C -4.24 -1.49 -1.04
C -3.02 -1.15 -0.47
H 4.31 2.41 2.94
H 3.55 4.01 3.05
H 4.46 3.56 1.59
H 3.46 2.01 0.13
H 3.28 0.82 1.43
H 0.85 2.06 -0.01
H 1.66 -0.83 0.69
H -0.84 0.46 -0.65
H -1.17 -3.39 -2.19
H -3.43 -3.83 -3.12
H -5.14 -0.98 -0.72
H -2.96 -0.40 0.30

Bonds of each atom but hydrogen, with their lengths:
C1: O2 1.41, H14 1.10, H15 1.08, H16 1.10
O2: C1 1.41, C3 1.41
C3: O2 1.41, C4 1.48, H17 1.10, H18 1.10
C4: C3 1.48, C5 1.34, H19 1.09
C5: C4 1.34, C6 1.46, H20 1.09
C6: C5 1.46, N7 1.28, H21 1.09
N7: C6 1.28, C8 1.41
C8: N7 1.41, C9 1.39, C13 1.40
C9: C8 1.39, C10 1.39, H22 1.08
C10: C9 1.39, N11 1.33, H23 1.08
N11: C10 1.33, C12 1.34
C12: N11 1.34, C13 1.39, H24 1.08
C13: C8 1.40, C12 1.39, H25 1.08

Double bonds: C4=C5, C6=N7
Aromatic bonds: C8:C9, C8:C13, C9:C10, C10:N11, N11:C12, C12:C13

SMILES: COC/C=C/C=N/c1ccncc1


12
C3H5ClO3
O 0.29 0.11 1.73
C 0.53 0.72 0.72
O 1.08 1.94 0.70
C 0.21 0.21 -0.67
Cl 1.74 -0.06 -1.54
C -0.57 -1.09 -0.61
O -1.81 -0.90 0.03
H 1.26 2.18 1.62
H -0.34 0.97 -1.21
H -0.78 -1.43 -1.62
H 0.03 -1.85 -0.11
H -1.63 -0.80 0.97

Bonds of each atom but hydrogen, with their lengths:
O1: C2 1.20
C2: O1 1.20, O3 1.34, C4 1.51
O3: C2 1.34, H8 0.97
C4: C2 1.51, Cl5 1.78, C6 1.52, H9 1.08
Cl5: C4 1.78
C6: C4 1.52, O7 1.41, H10 1.09, H11 1.09
O7: C6 1.41, H12 0.96

Double bond: O1=C2

SMILES: O=C(O)[C@@H](Cl)CO


24
C8H12F2O2
O 0.15 -2.17 -1.10
C 0.56 -1.30 -0.36
C 0.86 -1.56 1.09
C 1.28 -2.99 1.33
F 1.40 -3.21 2.66
F 2.50 -3.20 0.78
C 0.73 0.11 -0.88
O 0.39 0.16 -2.24
C -0.12 1.08 -0.07
C -0.29 2.52 -0.59
C -1.77 2.46 -0.12
C -1.66 0.92 -0.12
H 1.64 -0.90 1.46
H -0.04 -1.36 1.67
H 0.59 -3.72 0.91
H 1.79 0.38 -0.75
H 0.16 -0.74 -2.49
H 0.23 1.09 0.97
H 0.35 3.29 -0.18
H -0.23 2.53 -1.68
H -1.88 2.85 0.88
H -2.52 2.91 -0.77
H -2.15 0.37 0.69
H -1.96 0.50 -1.08

Bonds of each atom but hydrogen, with their lengths:
O1: C2 1.21
C2: O1 1.21, C3 1.50, C7 1.51
C3: C2 1.50, C4 1.51, H13 1.09, H14 1.09
C4: C3 1.51, F5 1.35, F6 1.35, H15 1.09
F5: C4 1.35
F6: C4 1.35
C7: C2 1.51, O8 1.40, C9 1.52, H16 1.10
O8: C7 1.40, H17 0.96
C9: C7 1.52, C10 1.54, C12 1.55, H18 1.10
C10: C9 1.54, C11 1.55, H19 1.08, H20 1.09
C11: C10 1.55, C12 1.54, H21 1.08, H22 1.09
C12: C9 1.55, C11 1.54, H23 1.09, H24 1.09

Double bond: O1=C2

SMILES: O=C(CC(F)F)[C@@H](O)C1CCC1


18
C6H10O2
C -1.38 -0.40 -2.42
O -0.91 -1.60 -1.85
C -1.30 -1.74 -0.50
C -0.67 -0.75 0.38
C -0.15 0.08 1.10
C 0.57 1.07 1.89
C 2.05 1.08 1.50
O 2.23 1.37 0.13
H -0.96 0.47 -1.91
H -2.47 -0.35 -2.38
H -1.06 -0.40 -3.46
H -1.02 -2.74 -0.20
H -2.39 -1.65 -0.41
H 0.15 2.06 1.72
H 0.47 0.84 2.95
H 2.50 0.12 1.76
H 2.57 1.86 2.05
H 1.77 0.69 -0.37

Bonds of each atom but hydrogen, with their lengths:
C1: O2 1.41, H9 1.09, H10 1.09, H11 1.09
O2: C1 1.41, C3 1.41
C3: O2 1.41, C4 1.47, H12 1.08, H13 1.10
C4: C3 1.47, C5 1.22
C5: C4 1.22, C6 1.46
C6: C5 1.46, C7 1.53, H14 1.09, H15 1.09
C7: C6 1.53, O8 1.41, H16 1.09, H17 1.09
O8: C7 1.41, H18 0.96

Triple bond: C4#C5

SMILES: COCC#CCCO


29
C13H12ClNS2
Cl 2.56 -0.56 -3.87
C 2.29 0.18 -2.33
C 1.85 1.49 -2.27
C 1.63 2.08 -1.02
C 1.84 1.36 0.15
C 1.52 1.97 1.48
S -0.07 1.38 2.16
S -1.42 2.00 0.78
C -1.55 0.60 -0.39
C -1.92 -0.69 0.27
C -3.16 -0.87 0.88
C -3.44 -2.09 1.49
N -2.58 -3.11 1.54
C -1.39 -2.93 0.96
C -1.02 -1.75 0.32
C 2.29 0.04 0.06
C 2.52 -0.56 -1.17
H 1.69 2.05 -3.18
H 1.29 3.10 -0.97
H 2.24 1.68 2.24
H 1.49 3.05 1.42
H -2.33 0.93 -1.08
H -0.62 0.51 -0.94
H -3.89 -0.08 0.89
H -4.40 -2.25 1.97
H -0.71 -3.76 1.00
H -0.04 -1.66 -0.14
H 2.45 -0.53 0.97
H 2.87 -1.57 -1.24

Bonds of each atom but hydrogen, with their lengths:
Cl1: C2 1.73
C2: Cl1 1.73, C3 1.38, C17 1.40
C3: C2 1.38, C4 1.40, H18 1.08
C4: C3 1.40, C5 1.39, H19 1.08
C5: C4 1.39, C6 1.50, C16 1.40
C6: C5 1.50, S7 1.83, H20 1.09, H21 1.08
S7: C6 1.83, S8 2.03
S8: S7 2.03, C9 1.83
C9: S8 1.83, C10 1.50, H22 1.09, H23 1.08
C10: C9 1.50, C11 1.39, C15 1.39
C11: C10 1.39, C12 1.39, H24 1.08
C12: C11 1.39, N13 1.34, H25 1.09
N13: C12 1.34, C14 1.34
C14: N13 1.34, C15 1.39, H26 1.07
C15: C10 1.39, C14 1.39, H27 1.09
C16: C5 1.40, C17 1.39, H28 1.09
C17: C2 1.40, C16 1.39, H29 1.07

Aromatic bonds: C2:C3, C2:C17, C3:C4, C4:C5, C5:C16, C10:C11, C10:C15, C11:C12, C12:N13, N13:C14, C14:C15, C16:C17

SMILES: Clc1ccc(CSSCc2ccncc2)cc1